Enthalpies of homolysis of O=CC1CCOC1=O (calculated, gas phase, 298.15 K, ±1.9 kJ/mol)

bond: radicals formed | enthalpy of homolysis (kJ/mol)
C-C: [CH]=O (formyl radical) + O=C1[CH]CCO1 | 324
C-H: O=C[C]1CCOC1=O + [H] (hydrogen atom) | 369
C-H: O=[C]C1CCOC1=O + [H] (hydrogen atom) | 384
C-H: O=CC1C[CH]OC1=O + [H] (hydrogen atom) | 409
C-H: O=CC1[CH]COC1=O + [H] (hydrogen atom) | 418